**Calculated conformers (isolated molecules, atoms numbered as in the SMILES, hydrogens last, ±0.004 eV)**

C#CN1CCC[C@@H](C[C@@H]2CCCN2)C1:

conformer	shape	ΔE (eV)
1	C6-C7-C8-C9 49°; C7-C8-C9-C10 -176°	0.000
2	C6-C7-C8-C9 -168°; C7-C8-C9-C10 -77°	0.017
3	C6-C7-C8-C9 -145°; C7-C8-C9-C10 71°	0.030
4	C6-C7-C8-C9 77°; C7-C8-C9-C10 -66°	0.066
5	C6-C7-C8-C9 -60°; C7-C8-C9-C10 80°	0.085

C#CN1CCC[C@@H](C[C@H]2CCCN2)C1:

conformer	shape	ΔE (eV)
1	C6-C7-C8-C9 -177°; C7-C8-C9-C10 59°	0.000
2	C6-C7-C8-C9 -178°; C7-C8-C9-C10 56°	0.024
3	C6-C7-C8-C9 -65°; C7-C8-C9-C10 -178°	0.025
4	C6-C7-C8-C9 79°; C7-C8-C9-C10 178°	0.080
5	C6-C7-C8-C9 -56°; C7-C8-C9-C10 -176°	0.084

C#CN1CCC[C@@H](N(C)C(=O)O)[C@@]1(O)F:

conformer	shape	ΔE (eV)
1	C6-C7-N8-C9 33°; C7-N8-C10-O11 -7°; N8-C10-O12-H27 177°; C7-C13-O14-H28 -8°; hydrogen bond O14-H···O11 1.83 Å	0.000
2	C6-C7-N8-C9 64°; C7-N8-C10-O11 8°; N8-C10-O12-H27 -179°; C7-C13-O14-H28 -168°	0.033
3	C6-C7-N8-C9 67°; C7-N8-C10-O11 9°; N8-C10-O12-H27 -178°; C7-C13-O14-H28 -167°	0.104
4	C6-C7-N8-C9 63°; C7-N8-C10-O11 -170°; N8-C10-O12-H27 180°; C7-C13-O14-H28 -169°	0.117